Geometry, calculated (isolated molecules, Å, at the energy minimum):

26
C10H10N4O2
C -3.4497 -1.7173 3.0427
H -3.5672 -2.6795 2.5473
N 0.0180 1.9959 1.3355
H 4.0323 -0.0901 -2.6579
N -2.1192 -2.0722 0.4170
O 1.7296 0.4051 -1.4844
N -1.2308 -2.3731 -0.5800
H -4.3387 -1.4571 3.6079
C 0.8931 1.7977 0.3183
H 3.3625 1.5085 -0.8687
C -0.3049 -1.5067 -0.8931
N -0.9341 1.1447 1.5872
H 4.3349 1.5728 -3.1744
C -2.0452 -0.9291 1.0496
C -3.1772 -0.6595 2.0177
H 1.6219 2.5846 0.2061
C -1.0224 0.0381 0.8040
C 2.7482 1.3762 -1.7612
H -2.5918 -1.7973 3.7119
C -0.1322 -0.2663 -0.2231
C 0.8780 0.6775 -0.4905
H 2.2718 2.3275 -2.0044
H 2.9256 0.7008 -3.7881
C 3.5591 0.8541 -2.9175
O -3.8219 0.3538 1.8956
H 0.3602 -1.7891 -1.6975

Structure: CCOc1cnnc2c(C(C)=O)nncc12

30
C11H16N2O
H -0.8844 -1.8558 3.0979
H -1.9145 -3.2478 -0.1527
C 0.0773 -0.5163 -0.2066
H 0.9742 -1.2412 1.5827
H -2.9381 -1.1530 0.9520
H 0.3235 0.6956 -3.3558
H 3.5519 2.7381 -0.8737
H -2.8842 -2.6222 1.9024
C 0.0373 0.0819 -2.5153
C -0.7928 -1.5414 -0.5919
C 1.7758 2.2010 -1.9498
O 1.3434 1.3389 -0.8984
H 1.2629 0.4562 1.2477
H -0.2305 0.5078 3.0514
H -2.2482 -0.7799 3.3132
C -2.2601 -1.8462 1.4564
N -1.2069 -1.7318 -1.8505
H 0.9070 2.6771 -2.4098
C 2.6956 3.2246 -1.3355
H -0.5372 -3.0268 0.9217
C -0.6519 0.0508 2.1542
H 2.2927 1.6140 -2.7121
H -1.2687 0.8144 1.6736
N -0.7878 -0.9172 -2.8096
H 2.1714 3.8015 -0.5768
C -1.5187 -1.1293 2.5799
C 0.5048 -0.3224 1.2190
H 3.0553 3.9059 -2.1044
C -1.3537 -2.5061 0.4120
C 0.5045 0.3295 -1.2212

Structure: CCOc1cnnc2c1CCCCC2